# Proton affinities, calculated (isolated molecules, 298.15 K, ±0.02 eV)

## C=CC=CP(C)C

ion formed: atom; proton affinity (eV)
C=CC=C[PH+](C)C: P; 9.975

## C=C(C1CO1)C(F)(F)F

C=C(C1C[OH+]1)C(F)(F)F: O; 8.100

## OB(O)C=C=Cc1ccco1

OB([OH2+])C=C=Cc1ccco1: O; 8.314